Reaction enthalpies from bond strengths (computed, isolated molecules, 298.15 K, bond dissociation enthalpies in kcal/mol, ±0.5 kcal/mol)

N#CCC1C=CCCC1CO + Cl (hydrogen chloride) -> N#CCC1C=CC(Cl)CC1CO + [H][H] (hydrogen)
Broken: C-H in N#CCC1C=CCCC1CO 83.8, Cl-H in Cl (hydrogen chloride) 103.0
Formed: C-Cl in N#CCC1C=CC(Cl)CC1CO 69.3, H-H in [H][H] (hydrogen) 104.1
ΔH = 186.8 - 173.4 = 13.4 kcal/mol

NCc1cc(F)no1 + OO (hydrogen peroxide) -> NO (hydroxylamine) + OCc1cc(F)no1
Broken: N-C in NCc1cc(F)no1 73.1, O-O in OO (hydrogen peroxide) 50.1
Formed: N-O in NO (hydroxylamine) 63.6, C-O in OCc1cc(F)no1 79.4
ΔH = 123.2 - 143.0 = -19.8 kcal/mol